# Effects of one substituent, computed (gas phase, 298.15 K, ±0.02 eV)

## Bond dissociation enthalpy

| substituent | molecule | product | bond dissociation enthalpy (eV) |
| --- | --- | --- | --- |
| dimethylamino | CC(=O)OCNc1cccc(N(C)C)c1 | [CH2]OC(C)=O + CN(C)c1cccc([NH])c1 | 3.384 |
| phenyl | CC(=O)OCNc1cccc(-c2ccccc2)c1 | [CH2]OC(C)=O + [NH]c1cccc(-c2ccccc2)c1 | 3.400 |
| carbamoyl | CC(=O)OCNc1cccc(C(N)=O)c1 | [CH2]OC(C)=O + [NH]c1cccc(C(N)=O)c1 | 3.421 |
| cyano | CC(=O)OCNc1cccc(C#N)c1 | [CH2]OC(C)=O + N#Cc1cccc([NH])c1 | 3.471 |
| nitro | CC(=O)OCNc1cccc([N+](=O)[O-])c1 | [CH2]OC(C)=O + [NH]c1cccc([N+](=O)[O-])c1 | 3.477 |

## Deprotonation enthalpy

| substituent | molecule | product | deprotonation enthalpy (eV) |
| --- | --- | --- | --- |
| acetyl | 2-butanone (CCC(C)=O) | C[CH-]C(C)=O | 16.002 |
| carboxy | propionic acid (CCC(=O)O) | C[CH-]C(=O)O | 16.109 |
| methoxycarbonyl | CCC(=O)OC | C[CH-]C(=O)OC | 16.233 |
| carbamoyl | CCC(N)=O | C[CH-]C(N)=O | 16.353 |
| cyano | CCC#N | C[CH-]C#N | 16.373 |